Calculated conformers of COCC(=O)c1c[nH]c2c(C#N)nncc12 (isolated molecules, atoms numbered as in the SMILES, hydrogens last, ±0.4 kJ/mol)

| conformer | shape | energy above the lowest (kJ/mol) |
| --- | --- | --- |
| 1 | C1-O2-C3-C4 72°; O2-C3-C4-O5 -145°; C3-C4-C6-C7 1° | 0.0 |
| 2 | C1-O2-C3-C4 180°; O2-C3-C4-O5 166°; C3-C4-C6-C7 3° | 1.3 |
| 3 | C1-O2-C3-C4 70°; O2-C3-C4-O5 -131°; C3-C4-C6-C7 -176° | 7.0 |
| 4 | C1-O2-C3-C4 180°; O2-C3-C4-O5 -132°; C3-C4-C6-C7 -172° | 9.5 |
| 5 | C1-O2-C3-C4 -75°; O2-C3-C4-O5 1°; C3-C4-C6-C7 -3° | 10.0 |